## Computed proton affinity by substituent (gas phase, 298.15 K, ±3 kJ/mol)

substituent: molecule | product | proton affinity (kJ/mol)
fluoro: C=Cc1cccc(NC(=O)CF)c1 | C=Cc1cccc(NC(=[OH+])CF)c1 | 855.7
cyano: C=Cc1cccc(NC(=O)CC#N)c1 | C=Cc1cccc(NC(=[OH+])CC#N)c1 | 856.4
chloro: C=Cc1cccc(NC(=O)CCl)c1 | C=Cc1cccc(NC(=[OH+])CCl)c1 | 861.1
formyl: C=Cc1cccc(NC(=O)CC=O)c1 | C=Cc1cccc(NC(=[OH+])CC=O)c1 | 890.4
mercapto: C=Cc1cccc(NC(=O)CS)c1 | C=Cc1cccc(NC(=[OH+])CS)c1 | 893.7
H: C=Cc1cccc(NC(C)=O)c1 | C=Cc1cccc(NC(C)=[OH+])c1 | 900.6
acetoxy: C=Cc1cccc(NC(=O)COC(C)=O)c1 | C=Cc1cccc(NC(=[OH+])COC(C)=O)c1 | 902.0
carbamoyl: C=Cc1cccc(NC(=O)CC(N)=O)c1 | C=Cc1cccc(NC(=[OH+])CC(N)=O)c1 | 918.3